Conformers, calculated (isolated molecules, atoms numbered as in the SMILES, hydrogens last, machine-learned potential, ±0.1 kcal/mol)

CC#CCOC(=O)OCF:

conformer: shape | relative energy (kcal/mol)
1: C3-C4-O5-C6 80°; C4-O5-C6-O7 4°; O5-C6-O8-C9 -175°; C6-O8-C9-F10 84° | 0.00
2: C3-C4-O5-C6 79°; C4-O5-C6-O7 4°; O5-C6-O8-C9 177°; C6-O8-C9-F10 -84° | 0.12
3: C3-C4-O5-C6 -178°; C4-O5-C6-O7 1°; O5-C6-O8-C9 176°; C6-O8-C9-F10 -83° | 0.21
4: C3-C4-O5-C6 81°; C4-O5-C6-O7 4°; O5-C6-O8-C9 -179°; C6-O8-C9-F10 -178° | 2.05
5: C3-C4-O5-C6 -180°; C4-O5-C6-O7 0°; O5-C6-O8-C9 -180°; C6-O8-C9-F10 180° | 2.27

CC#CCOC(=O)OCN:

1: C3-C4-O5-C6 80°; C4-O5-C6-O7 4°; O5-C6-O8-C9 -179°; C6-O8-C9-N10 -177°; O8-C9-N10-H18 -61° | 0.00
2: C3-C4-O5-C6 180°; C4-O5-C6-O7 0°; O5-C6-O8-C9 -180°; C6-O8-C9-N10 179°; O8-C9-N10-H18 61° | 0.09
3: C3-C4-O5-C6 86°; C4-O5-C6-O7 6°; O5-C6-O8-C9 7°; C6-O8-C9-N10 71°; O8-C9-N10-H18 58° | 1.67
4: C3-C4-O5-C6 -178°; C4-O5-C6-O7 0°; O5-C6-O8-C9 1°; C6-O8-C9-N10 -179°; O8-C9-N10-H18 62° | 2.53
5: C3-C4-O5-C6 74°; C4-O5-C6-O7 -174°; O5-C6-O8-C9 -178°; C6-O8-C9-N10 177°; O8-C9-N10-H18 63° | 2.98

CC#CCOC(=O)OCN(C)C:

1: C3-C4-O5-C6 178°; C4-O5-C6-O7 -1°; O5-C6-O8-C9 177°; C6-O8-C9-N10 -100°; O8-C9-N10-C11 68° | 0.00
2: C3-C4-O5-C6 78°; C4-O5-C6-O7 4°; O5-C6-O8-C9 180°; C6-O8-C9-N10 -180°; O8-C9-N10-C11 -66° | 0.29
3: C3-C4-O5-C6 80°; C4-O5-C6-O7 5°; O5-C6-O8-C9 -179°; C6-O8-C9-N10 -180°; O8-C9-N10-C11 -65° | 0.29
4: C3-C4-O5-C6 -176°; C4-O5-C6-O7 0°; O5-C6-O8-C9 -179°; C6-O8-C9-N10 -180°; O8-C9-N10-C11 65° | 0.39

CC#CCOC(=O)OCc1ccc(C)cc1:

1: C3-C4-O5-C6 78°; C4-O5-C6-O7 6°; O5-C6-O8-C9 176°; C6-O8-C9-C10 -81°; O8-C9-C10-C11 -80° | 0.00
2: C3-C4-O5-C6 79°; C4-O5-C6-O7 5°; O5-C6-O8-C9 178°; C6-O8-C9-C10 -84°; O8-C9-C10-C11 95° | 0.01
3: C3-C4-O5-C6 79°; C4-O5-C6-O7 6°; O5-C6-O8-C9 177°; C6-O8-C9-C10 -81°; O8-C9-C10-C11 100° | 0.03
4: C3-C4-O5-C6 -81°; C4-O5-C6-O7 -4°; O5-C6-O8-C9 175°; C6-O8-C9-C10 -84°; O8-C9-C10-C11 97° | 0.05
5: C3-C4-O5-C6 -177°; C4-O5-C6-O7 0°; O5-C6-O8-C9 -175°; C6-O8-C9-C10 80°; O8-C9-C10-C11 74° | 0.20

CC#CCOC(=O)OCc1ccc([N+](=O)[O-])cc1:

1: C3-C4-O5-C6 77°; C4-O5-C6-O7 6°; O5-C6-O8-C9 177°; C6-O8-C9-C10 -80°; O8-C9-C10-C11 102° | 0.00
2: C3-C4-O5-C6 -78°; C4-O5-C6-O7 -5°; O5-C6-O8-C9 -178°; C6-O8-C9-C10 82°; O8-C9-C10-C11 81° | 0.02
3: C3-C4-O5-C6 -79°; C4-O5-C6-O7 -4°; O5-C6-O8-C9 177°; C6-O8-C9-C10 -79°; O8-C9-C10-C11 107° | 0.23
4: C3-C4-O5-C6 81°; C4-O5-C6-O7 5°; O5-C6-O8-C9 -175°; C6-O8-C9-C10 81°; O8-C9-C10-C11 75° | 0.25
5: C3-C4-O5-C6 -176°; C4-O5-C6-O7 0°; O5-C6-O8-C9 -176°; C6-O8-C9-C10 78°; O8-C9-C10-C11 -114° | 0.48

CC#CCOC(=O)OCc1ccccc1:

1: C3-C4-O5-C6 -81°; C4-O5-C6-O7 -4°; O5-C6-O8-C9 175°; C6-O8-C9-C10 -84°; O8-C9-C10-C11 97° | 0.00
2: C3-C4-O5-C6 178°; C4-O5-C6-O7 0°; O5-C6-O8-C9 177°; C6-O8-C9-C10 -83°; O8-C9-C10-C11 -78° | 0.13
3: C3-C4-O5-C6 80°; C4-O5-C6-O7 3°; O5-C6-O8-C9 180°; C6-O8-C9-C10 -177°; O8-C9-C10-C11 56° | 0.82
4: C3-C4-O5-C6 180°; C4-O5-C6-O7 0°; O5-C6-O8-C9 -180°; C6-O8-C9-C10 -180°; O8-C9-C10-C11 -89° | 0.96
5: C3-C4-O5-C6 180°; C4-O5-C6-O7 -1°; O5-C6-O8-C9 179°; C6-O8-C9-C10 180°; O8-C9-C10-C11 -143° | 1.00